**Reaction enthalpies from bond strengths (computed, gas phase, 298.15 K, bond dissociation enthalpies in kJ/mol, ±2 kJ/mol)**

CSC(=O)CC(C)(C)C + Cl → CCl + CSC(=O)CC(C)C: ΔH 39 kJ/mol
  broken: C-C in CSC(=O)CC(C)(C)C 362, Cl-H in Cl 431
  formed: C-Cl in CCl 350, C-H in CSC(=O)CC(C)C 404